## Calculated enthalpies of isomers (isolated molecules, 298.15 K)

### C12H20F3NO2 (±0.3 kcal/mol)

isomer,relative enthalpy (kcal/mol)
CC(C)(C)[C@H]1CC[C@H](OC(F)(F)F)C[C@@H]1C(N)=O,0.7
CC(C)(C)[C@H]1CC[C@H](OC(F)(F)F)C[C@H]1C(N)=O,0.0
CC(C)(C)[C@H]1CC[C@@H](OC(F)(F)F)C[C@H]1C(N)=O,3.0
CC(C)(C)[C@H]1CC[C@@H](OC(F)(F)F)C[C@@H]1C(N)=O,0.1

### C9H13ClO2 (±0.2 kcal/mol)

isomer,relative enthalpy (kcal/mol)
CC(=O)C[C@H]1CC[C@@H](CCl)C1=O,0.6
CC(=O)C[C@H]1CC[C@H](CCl)C1=O,0.0

### C8H9FO2 (±0.2 kcal/mol)

isomer,relative enthalpy (kcal/mol)
COC(=O)/C=C/C=C/C=C\F,0.0
COC(=O)/C=C/C=C\C=C\F,1.7
COC(=O)/C=C/C=C\C=C/F,1.3
COC(=O)/C=C/C=C/C=C/F,0.3

### C10H17BNO5PS2 (±0.3 kcal/mol)

isomer,relative enthalpy (kcal/mol)
CP(C)c1csc(S(=O)(=O)N[C@H]2CCO[C@H]2B(O)O)c1,0.0
CP(C)c1csc(S(=O)(=O)N[C@H]2CCO[C@@H]2B(O)O)c1,0.0

### C5H13NO2Si (±0.19 kcal/mol)

isomer,relative enthalpy (kcal/mol)
C[Si](C)(C)C/C(O)=N/O,0.0
C[Si](C)(C)C/C(O)=N\O,2.6

### C12H14F2O2 (±0.7 kcal/mol)

isomer,relative enthalpy (kcal/mol)
Cc1ccc(CC(=O)C[C@H](O)C(F)F)cc1,11.1
COc1ccc([C@H](CC=O)CC(F)F)cc1,28.3
CC(=O)O[C@H](CC(F)F)c1ccc(C)cc1,0.0
CC(=O)O[C@H](CCc1ccccc1)C(F)F,3.4

### C6H9F3N4O2 (±0.7 kcal/mol)

isomer,relative enthalpy (kcal/mol)
COCN(C)c1nn[nH]c1OC(F)(F)F,15.6
NC(=O)N1NC[C@H](C(F)(F)F)[C@H]1/C=N/O,0.0

### C17H17N3OS (±0.3 kcal/mol)

isomer,relative enthalpy (kcal/mol)
c1cc2ccc(Sc3n[nH]c4c3[C@H]3OCCC[C@H]3C4)cc2[nH]1,0.0
c1cc2ccc(Sc3n[nH]c4c3[C@H]3OCCC[C@@H]3C4)cc2[nH]1,4.1